**Calculated conformers (isolated molecules, atoms numbered as in the SMILES, hydrogens last, ±0.004 eV)**

NCCN:

conformer,shape,energy above the lowest (eV)
1,H5-N1-C2-C3 167°; N1-C2-C3-N4 -64°; C2-C3-N4-H11 54°,0.000
2,H5-N1-C2-C3 -170°; N1-C2-C3-N4 60°; C2-C3-N4-H11 69°,0.007
3,H5-N1-C2-C3 -61°; N1-C2-C3-N4 61°; C2-C3-N4-H11 -61°,0.045
4,H5-N1-C2-C3 -58°; N1-C2-C3-N4 180°; C2-C3-N4-H11 59°,0.049
5,H5-N1-C2-C3 67°; N1-C2-C3-N4 180°; C2-C3-N4-H11 -61°,0.058

NCCl:

conformer,shape,energy above the lowest (eV)
1,H4-N1-C2-Cl3 -61°,0.000
2,H4-N1-C2-Cl3 117°,0.211

NCF:

conformer,shape,energy above the lowest (eV)
1,H4-N1-C2-F3 -62°,0.000
2,H4-N1-C2-F3 -111°,0.165

NCOC(F)(F)F:

conformer,shape,energy above the lowest (eV)
1,H8-N1-C2-O3 61°; N1-C2-O3-C4 -180°; C2-O3-C4-F5 -180°,0.000
2,H8-N1-C2-O3 112°; N1-C2-O3-C4 -179°; C2-O3-C4-F5 -60°,0.165